# Deprotonation enthalpies, computed (isolated molecules, 298.15 K, from a machine-learned potential, ±0.5 kcal/mol)

## C#CN1CCC(C#N)CC1

| ion formed | atom | deprotonation enthalpy (kcal/mol) |
| --- | --- | --- |
| C#CN1CC[C-](C#N)CC1 | C | 367.4 |
| [C-]#CN1CCC(C#N)CC1 | C | 374.0 |

## C#CN1CCC(C(=O)O)CC1

| ion formed | atom | deprotonation enthalpy (kcal/mol) |
| --- | --- | --- |
| C#CN1CCC(C(=O)[O-])CC1 | O | 338.4 |
| C#CN1CC[C-](C(=O)O)CC1 | C | 361.5 |
| [C-]#CN1CCC(C(=O)O)CC1 | C | 375.1 |

## C#CN1CCC(C(C)(C)C)CC1

| ion formed | atom | deprotonation enthalpy (kcal/mol) |
| --- | --- | --- |
| [C-]#CN1CCC(C(C)(C)C)CC1 | C | 381.7 |

## C#CN1CCC(C(F)(F)F)CC1

| ion formed | atom | deprotonation enthalpy (kcal/mol) |
| --- | --- | --- |
| [C-]#CN1CCC(C(F)(F)F)CC1 | C | 376.7 |